Bond dissociation enthalpies, calculated (gas phase, 298.15 K, ±2 kJ/mol)

**Oc1cccc(C=CCc2ccccc2)c1**

| bond | radicals formed | bond dissociation enthalpy (kJ/mol) |
| --- | --- | --- |
| C-O | hydroxyl radical, [OH] + [c]1cccc(C=CCc2ccccc2)c1 | 466 |
| C-C | Oc1c[c]ccc1 + [CH]=CCc1ccccc1 | 490 |
| C-C | [CH]=Cc1cccc(O)c1 + benzyl radical, [CH2]c1ccccc1 | 372 |
| C-C | [CH2]C=Cc1cccc(O)c1 + phenyl radical, [c]1ccccc1 | 351 |
| O-H | [O]c1cccc(C=CCc2ccccc2)c1 + hydrogen atom, [H] | 365 |
| C-H | Oc1[c]ccc(C=CCc2ccccc2)c1 + hydrogen atom, [H] | 475 |
| C-H | Oc1c[c]cc(C=CCc2ccccc2)c1 + hydrogen atom, [H] | 471 |
| C-H | Oc1cc[c]c(C=CCc2ccccc2)c1 + hydrogen atom, [H] | 473 |
| C-H | Oc1cccc([C]=CCc2ccccc2)c1 + hydrogen atom, [H] | 436 |
| C-H | Oc1cccc(C=[C]Cc2ccccc2)c1 + hydrogen atom, [H] | 452 |
| C-H | Oc1cccc(C=C[CH]c2ccccc2)c1 + hydrogen atom, [H] | 327 |
| C-H | Oc1cccc(C=CCc2[c]cccc2)c1 + hydrogen atom, [H] | 472 |
| C-H | Oc1cccc(C=CCc2c[c]ccc2)c1 + hydrogen atom, [H] | 471 |
| C-H | Oc1cccc(C=CCc2cc[c]cc2)c1 + hydrogen atom, [H] | 472 |
| C-H | Oc1[c]c(C=CCc2ccccc2)ccc1 + hydrogen atom, [H] | 476 |

**SC=Cc1cccc(-c2cccs2)c1**

| bond | radicals formed | bond dissociation enthalpy (kJ/mol) |
| --- | --- | --- |
| C-S | sulfanyl radical, [SH] + [CH]=Cc1cccc(-c2cccs2)c1 | 364 |
| C-C | [CH]=CS + [c]1cccc(-c2cccs2)c1 | 488 |
| C-C | SC=Cc1c[c]ccc1 + [c]1cccs1 | 517 |
| S-H | [S]C=Cc1cccc(-c2cccs2)c1 + hydrogen atom, [H] | 323 |
| C-H | S[C]=Cc1cccc(-c2cccs2)c1 + hydrogen atom, [H] | 436 |
| C-H | SC=[C]c1cccc(-c2cccs2)c1 + hydrogen atom, [H] | 434 |
| C-H | SC=Cc1[c]ccc(-c2cccs2)c1 + hydrogen atom, [H] | 470 |
| C-H | SC=Cc1c[c]cc(-c2cccs2)c1 + hydrogen atom, [H] | 472 |
| C-H | SC=Cc1cc[c]c(-c2cccs2)c1 + hydrogen atom, [H] | 473 |
| C-H | SC=Cc1cccc(-c2[c]ccs2)c1 + hydrogen atom, [H] | 482 |
| C-H | SC=Cc1cccc(-c2c[c]cs2)c1 + hydrogen atom, [H] | 483 |
| C-H | SC=Cc1cccc(-c2cc[c]s2)c1 + hydrogen atom, [H] | 492 |
| C-H | SC=Cc1[c]c(-c2cccs2)ccc1 + hydrogen atom, [H] | 460 |

**Sc1cccc(C=CCCl)c1**

| bond | radicals formed | bond dissociation enthalpy (kJ/mol) |
| --- | --- | --- |
| C-S | sulfanyl radical, [SH] + ClCC=Cc1c[c]ccc1 | 367 |
| C-C | Sc1c[c]ccc1 + [CH]=CCCl | 490 |
| C-C | [CH]=Cc1cccc(S)c1 + [CH2]Cl | 415 |
| C-Cl | [CH2]C=Cc1cccc(S)c1 + chlorine atom, [Cl] | 272 |
| S-H | [S]c1cccc(C=CCCl)c1 + hydrogen atom, [H] | 337 |
| C-H | Sc1[c]ccc(C=CCCl)c1 + hydrogen atom, [H] | 474 |
| C-H | Sc1c[c]cc(C=CCCl)c1 + hydrogen atom, [H] | 471 |
| C-H | Sc1cc[c]c(C=CCCl)c1 + hydrogen atom, [H] | 472 |
| C-H | Sc1cccc([C]=CCCl)c1 + hydrogen atom, [H] | 437 |
| C-H | Sc1cccc(C=[C]CCl)c1 + hydrogen atom, [H] | 453 |
| C-H | Sc1cccc(C=C[CH]Cl)c1 + hydrogen atom, [H] | 334 |
| C-H | Sc1[c]c(C=CCCl)ccc1 + hydrogen atom, [H] | 474 |

**Sc1cccc(C=Cc2ccc(Cl)cc2)c1**

| bond | radicals formed | bond dissociation enthalpy (kJ/mol) |
| --- | --- | --- |
| C-S | sulfanyl radical, [SH] + Clc1ccc(C=Cc2c[c]ccc2)cc1 | 366 |
| C-C | Sc1c[c]ccc1 + [CH]=Cc1ccc(Cl)cc1 | 490 |
| C-C | [CH]=Cc1cccc(S)c1 + Clc1cc[c]cc1 | 492 |
| C-Cl | Sc1cccc(C=Cc2cc[c]cc2)c1 + chlorine atom, [Cl] | 407 |
| S-H | [S]c1cccc(C=Cc2ccc(Cl)cc2)c1 + hydrogen atom, [H] | 337 |
| C-H | Sc1[c]ccc(C=Cc2ccc(Cl)cc2)c1 + hydrogen atom, [H] | 473 |
| C-H | Sc1c[c]cc(C=Cc2ccc(Cl)cc2)c1 + hydrogen atom, [H] | 471 |
| C-H | Sc1cc[c]c(C=Cc2ccc(Cl)cc2)c1 + hydrogen atom, [H] | 471 |
| C-H | Sc1cccc([C]=Cc2ccc(Cl)cc2)c1 + hydrogen atom, [H] | 434 |
| C-H | Sc1cccc(C=[C]c2ccc(Cl)cc2)c1 + hydrogen atom, [H] | 433 |
| C-H | Sc1cccc(C=Cc2[c]cc(Cl)cc2)c1 + hydrogen atom, [H] | 469 |
| C-H | Sc1cccc(C=Cc2c[c]c(Cl)cc2)c1 + hydrogen atom, [H] | 478 |
| C-H | Sc1[c]c(C=Cc2ccc(Cl)cc2)ccc1 + hydrogen atom, [H] | 471 |

**[SiH3]C=Cc1cccc(-c2cccs2)c1**

| bond | radicals formed | bond dissociation enthalpy (kJ/mol) |
| --- | --- | --- |
| C-Si | [SiH3] + [CH]=Cc1cccc(-c2cccs2)c1 | 410 |
| C-C | [CH]=C[SiH3] + [c]1cccc(-c2cccs2)c1 | 478 |
| C-C | [SiH3]C=Cc1c[c]ccc1 + [c]1cccs1 | 517 |
| Si-H | [SiH2]C=Cc1cccc(-c2cccs2)c1 + hydrogen atom, [H] | 375 |
| C-H | [SiH3][C]=Cc1cccc(-c2cccs2)c1 + hydrogen atom, [H] | 432 |
| C-H | [SiH3]C=[C]c1cccc(-c2cccs2)c1 + hydrogen atom, [H] | 424 |
| C-H | [SiH3]C=Cc1[c]ccc(-c2cccs2)c1 + hydrogen atom, [H] | 471 |
| C-H | [SiH3]C=Cc1c[c]cc(-c2cccs2)c1 + hydrogen atom, [H] | 472 |
| C-H | [SiH3]C=Cc1cc[c]c(-c2cccs2)c1 + hydrogen atom, [H] | 473 |
| C-H | [SiH3]C=Cc1cccc(-c2[c]ccs2)c1 + hydrogen atom, [H] | 481 |
| C-H | [SiH3]C=Cc1cccc(-c2c[c]cs2)c1 + hydrogen atom, [H] | 483 |
| C-H | [SiH3]C=Cc1cccc(-c2cc[c]s2)c1 + hydrogen atom, [H] | 492 |
| C-H | [SiH3]C=Cc1[c]c(-c2cccs2)ccc1 + hydrogen atom, [H] | 469 |

**[SiH3]C=Cc1ccccc1**

| bond | radicals formed | bond dissociation enthalpy (kJ/mol) |
| --- | --- | --- |
| C-Si | [SiH3] + [CH]=Cc1ccccc1 | 409 |
| C-C | [CH]=C[SiH3] + phenyl radical, [c]1ccccc1 | 477 |
| Si-H | [SiH2]C=Cc1ccccc1 + hydrogen atom, [H] | 375 |
| C-H | [SiH3][C]=Cc1ccccc1 + hydrogen atom, [H] | 432 |
| C-H | [SiH3]C=[C]c1ccccc1 + hydrogen atom, [H] | 424 |
| C-H | [SiH3]C=Cc1[c]cccc1 + hydrogen atom, [H] | 473 |
| C-H | [SiH3]C=Cc1c[c]ccc1 + hydrogen atom, [H] | 471 |
| C-H | [SiH3]C=Cc1cc[c]cc1 + hydrogen atom, [H] | 473 |